Electron affinities of radicals (calculated, gas phase, 298.15 K, ±2 kJ/mol):

radical	anion	electron affinity (kJ/mol)
[CH2]S(=O)c1cccc(C=Cc2ccncc2)c1	[CH2-]S(=O)c1cccc(C=Cc2ccncc2)c1	213.2
[CH2]C(=O)OCNC(=O)CC(=O)O	[CH2-]C(=O)OCNC(=O)CC(=O)O	257.5
CC(=O)OC[N]C(=O)CC(=O)O	CC(=O)OC[N-]C(=O)CC(=O)O	388.7
CC(=O)OCNC(=O)[CH]C(=O)O	CC(=O)OCNC(=O)[CH-]C(=O)O	294.2
CC(=O)OCNC(=O)CC([O])=O	CC(=O)OCNC(=O)CC(=O)[O-]	407.1
COC(=S)[CH]S(C)(=O)=O	COC(=S)[CH-]S(C)(=O)=O	317.1
[CH2]S(=O)(=O)CC(=S)OC	[CH2-]S(=O)(=O)CC(=S)OC	243.2
[CH2]S(=O)(=O)c1cccc(OCSC)c1	[CH2-]S(=O)(=O)c1cccc(OCSC)c1	232.1
CN(C)CO[O]	CN(C)CO[O-]	129.1